# Calculated weakest bonds of unstable molecules (gas phase, 298.15 K, machine-learned potential, ±0.6 kcal/mol)

molecule: weakest bond | bond dissociation enthalpy (kcal/mol)
- O=[N+]([O-])NC1CCCC1C(F)(F)F: N-N | 49.7